# Conformers of O=C(CS)C(=O)CBr (computed, isolated molecules, atoms numbered as in the SMILES, hydrogens last, ±0.1 kcal/mol)

conformer: shape | relative energy (kcal/mol)
- 1: O1-C2-C3-S4 -111°; C2-C3-S4-H11 -77°; O1-C2-C5-O6 -160°; C2-C5-C7-Br8 77° | 0.00
- 2: O1-C2-C3-S4 -98°; C2-C3-S4-H11 -76°; O1-C2-C5-O6 171°; C2-C5-C7-Br8 -78° | 0.31
- 3: O1-C2-C3-S4 -16°; C2-C3-S4-H11 35°; O1-C2-C5-O6 155°; C2-C5-C7-Br8 -74° | 0.73
- 4: O1-C2-C3-S4 14°; C2-C3-S4-H11 -27°; O1-C2-C5-O6 158°; C2-C5-C7-Br8 -75° | 0.97